Computed conformers (isolated molecules, atoms numbered as in the SMILES, hydrogens last, ±0.4 kJ/mol)

**C#C[C@]1(SCC[P@@](C)c2nc(OC(F)(F)F)no2)C[C@@H](C)OCN1**

conformer,shape,ΔE (kJ/mol)
1,C2-C3-S4-C5 41°; C3-S4-C5-C6 66°; S4-C5-C6-P7 -174°; C5-C6-P7-C8 178°; C6-P7-C9-N10 -135°; C2 on C3 axial; S4 on C3 equatorial; C21 on C20 equatorial,0.0
2,C2-C3-S4-C5 48°; C3-S4-C5-C6 77°; S4-C5-C6-P7 -177°; C5-C6-P7-C8 81°; C6-P7-C9-N10 -127°; C2 on C3 axial; S4 on C3 equatorial; C21 on C20 equatorial,0.6
3,C2-C3-S4-C5 176°; C3-S4-C5-C6 -87°; S4-C5-C6-P7 166°; C5-C6-P7-C8 -169°; C6-P7-C9-N10 -86°; C2 on C3 axial; S4 on C3 equatorial; C21 on C20 equatorial,2.8
4,C2-C3-S4-C5 54°; C3-S4-C5-C6 171°; S4-C5-C6-P7 177°; C5-C6-P7-C8 77°; C6-P7-C9-N10 -130°; C2 on C3 axial; S4 on C3 equatorial; C21 on C20 equatorial,3.9
5,C2-C3-S4-C5 -63°; C3-S4-C5-C6 152°; S4-C5-C6-P7 -169°; C5-C6-P7-C8 -46°; C6-P7-C9-N10 -123°; C2 on C3 axial; S4 on C3 equatorial; C21 on C20 equatorial,7.6

**NN[C@H]1CC[C@H](NC[C@@H]2CCC[C@@H](OC(F)(F)F)C2)NC1**

conformer,shape,ΔE (kJ/mol)
1,H22-N1-N2-C3 -157°; N1-N2-C3-C4 62°; C5-C6-N7-C8 165°; C6-N7-C8-C9 176°; N7-C8-C9-C10 -64°,0.0
2,H22-N1-N2-C3 31°; N1-N2-C3-C4 175°; C5-C6-N7-C8 -43°; C6-N7-C8-C9 -73°; N7-C8-C9-C10 81°; N2 on C3 equatorial; N7 on C6 equatorial; C8 on C9 equatorial; O14 on C13 axial,8.3
3,H22-N1-N2-C3 -73°; N1-N2-C3-C4 67°; C5-C6-N7-C8 165°; C6-N7-C8-C9 175°; N7-C8-C9-C10 -64°,9.6
4,H22-N1-N2-C3 157°; N1-N2-C3-C4 170°; C5-C6-N7-C8 -52°; C6-N7-C8-C9 -59°; N7-C8-C9-C10 -62°,14.2
5,H22-N1-N2-C3 84°; N1-N2-C3-C4 67°; C5-C6-N7-C8 164°; C6-N7-C8-C9 150°; N7-C8-C9-C10 65°,19.6

**O=C(Nc1n[nH]c(OC(F)(F)F)n1)c1cnc[nH]1**

conformer,shape,ΔE (kJ/mol)
1,O1-C2-N3-C4 0°; C2-N3-C4-N5 0°; N6-C7-O8-C9 -179°; C7-O8-C9-F10 61°; O1-C2-C14-C15 -180°,0.0
2,O1-C2-N3-C4 0°; C2-N3-C4-N5 -180°; N6-C7-O8-C9 -180°; C7-O8-C9-F10 180°; O1-C2-C14-C15 180°,4.9
3,O1-C2-N3-C4 180°; C2-N3-C4-N5 0°; N6-C7-O8-C9 -179°; C7-O8-C9-F10 180°; O1-C2-C14-C15 0°; hydrogen bond N18-H···N5 1.86 Å,5.8
4,O1-C2-N3-C4 -175°; C2-N3-C4-N5 175°; N6-C7-O8-C9 -169°; C7-O8-C9-F10 -64°; O1-C2-C14-C15 0°; hydrogen bond N18-H···N13 1.86 Å,6.4
5,O1-C2-N3-C4 0°; C2-N3-C4-N5 0°; N6-C7-O8-C9 0°; C7-O8-C9-F10 -60°; O1-C2-C14-C15 180°,7.9

**CC(=O)N(C(C)=O)[C@H]1CCOC[C@H](Cl)C1**

conformer,shape,ΔE (kJ/mol)
1,C1-C2-N4-C5 -18°; C2-N4-C5-C6 176°; C2-N4-C8-C9 -57°,0.0
2,C1-C2-N4-C5 -167°; C2-N4-C5-C6 1°; C2-N4-C8-C9 122°,0.8
3,C1-C2-N4-C5 178°; C2-N4-C5-C6 -18°; C2-N4-C8-C9 133°,9.5
4,C1-C2-N4-C5 -171°; C2-N4-C5-C6 10°; C2-N4-C8-C9 108°,10.7
5,C1-C2-N4-C5 39°; C2-N4-C5-C6 0°; C2-N4-C8-C9 -82°,11.0